**Computed reaction enthalpies from bond strengths (isolated molecules, 298.15 K, bond dissociation enthalpies in kJ/mol, machine-learned potential, ±1.8 kJ/mol)**

CC(C)(F)CN + [H][H] (hydrogen) -> CC(C)(C)F + N (ammonia); broken C-N in CC(C)(F)CN 366.4, H-H in [H][H] (hydrogen) 435.4; formed C-H in CC(C)(C)F 433.1, N-H in N (ammonia) 448.6; ΔH 801.8 - 881.7 = -79.9 kJ/mol